## Electron affinities of radicals (calculated, isolated molecules, 298.15 K, ±0.5 kcal/mol)

radical              anion                 electron affinity (kcal/mol)
[NH]C(=O)C1CCN1      [NH-]C(=O)C1CCN1      71.4
NC(=O)[C]1CCN1       NC(=O)[C-]1CCN1       20.1
NC(=O)C1CC[N]1       NC(=O)C1CC[N-]1       29.4
[CH2]C(=O)NC1CCOC1   [CH2-]C(=O)NC1CCOC1   38.8
CC(=O)[N]C1CCOC1     CC(=O)[N-]C1CCOC1     66.1
[CH2]C(=O)CC(O)CC#N  [CH2-]C(=O)CC(O)CC#N  63.4
CC(=O)[CH]C(O)CC#N   CC(=O)[CH-]C(O)CC#N   61.8
CC(=O)CC([O])CC#N    CC(=O)CC([O-])CC#N    69.6
CC(=O)CC(O)[CH]C#N   CC(=O)CC(O)[CH-]C#N   47.3